Bonds broken and formed, calculated (isolated molecules, 298.15 K, bond dissociation enthalpies in kJ/mol, ±2 kJ/mol):

O=C(F)Cc1ccco1 + hydrogen bromide, Br → BrCc1ccco1 + O=CF: ΔH 45.0 kJ/mol
  broken: C-C in O=C(F)Cc1ccco1 331.5, Br-H in hydrogen bromide, Br 364.7
  formed: C-Br in BrCc1ccco1 227.9, C-H in O=CF 423.3

CC(=O)OCN(C)C(=O)CCC(=O)O + methane, C → CC(=O)OCN(C)C + O=CCCC(=O)O: ΔH 109.2 kJ/mol
  broken: N-C in CC(=O)OCN(C)C(=O)CCC(=O)O 388.7, C-H in methane, C 438.0
  formed: N-C in CC(=O)OCN(C)C 339.8, C-H in O=CCCC(=O)O 377.7

COC(=O)c1ccnc(S(C)(=O)=O)c1 + hydrogen, [H][H] → CS(=O)(=O)c1cc(C=O)ccn1 + methanol, CO: ΔH 41.3 kJ/mol
  broken: C-O in COC(=O)c1ccnc(S(C)(=O)=O)c1 429.6, H-H in hydrogen, [H][H] 435.4
  formed: C-H in CS(=O)(=O)c1cc(C=O)ccn1 385.6, O-H in methanol, CO 438.1

NCc1cnccc1C(=O)O + hydrogen peroxide, OO → hydroxylamine, NO + O=C(O)c1ccncc1CO: ΔH -87.4 kJ/mol
  broken: N-C in NCc1cnccc1C(=O)O 315.5, O-O in hydrogen peroxide, OO 209.5
  formed: N-O in hydroxylamine, NO 265.9, C-O in O=C(O)c1ccncc1CO 346.5

CCCC(=O)N(C)CCC(C)=O + chlorine, ClCl → chloroethane, CCCl + CC(=O)CCN(C)C(=O)CCl: ΔH -82.3 kJ/mol
  broken: C-C in CCCC(=O)N(C)CCC(C)=O 358.1, Cl-Cl in chlorine, ClCl 242.0
  formed: C-Cl in chloroethane, CCCl 354.2, C-Cl in CC(=O)CCN(C)C(=O)CCl 328.2